**Heats of reaction, calculated (isolated molecules, 298.15 K, ±0.8 kcal/mol)**

reaction: ΔH (kcal/mol)
CC(=O)c1ccc2nc(Cl)[nH]c2c1 + nitric acid (O[N+](=O)[O-]) → CC(=O)c1cc2[nH]c(Cl)nc2cc1[N+](=O)[O-] + water (O): -23.6
CC(=O)c1ccc2nc(Cl)[nH]c2c1 + hydrogen cyanide (C#N) → CC(O)(C#N)c1ccc2nc(Cl)[nH]c2c1: -7.4
CC(=O)c1ccc2nc(F)[nH]c2c1 + hydrogen cyanide (C#N) → CC(O)(C#N)c1ccc2nc(F)[nH]c2c1: -7.2
CC(=O)c1ccc2nc(F)[nH]c2c1 + hydroxylamine (NO) → CC(=NO)c1ccc2nc(F)[nH]c2c1 + water (O): -9.2
CC(=O)c1ccc2nc(N(C)C)[nH]c2c1 + hydrogen ([H][H]) → CC(O)c1ccc2nc(N(C)C)[nH]c2c1: -10.3
CC(=O)c1ccc2nc(N(C)C)[nH]c2c1 + water (O) → CN(C)c1nc2ccc(C(C)(O)O)cc2[nH]1: -1.3
CC(=O)c1ccc2nc(O)[nH]c2c1 + water (O) → CC(O)(O)c1ccc2nc(O)[nH]c2c1: -1.9
CC(=O)c1ccc2nc(O)[nH]c2c1 + nitric acid (O[N+](=O)[O-]) → CC(=O)c1cc([N+](=O)[O-])c2nc(O)[nH]c2c1 + water (O): -26.0